**Calculated conformers (gas phase, atoms numbered as in the SMILES, hydrogens last, from a machine-learned potential, ±0.004 eV)**

FC(F)(F)[C@@H]1C[C@H]2CC[C@@H](S)C[C@H]2C1

conformer: shape | relative energy (eV)
- 1: F1-C2-C5-C6 -177°; C9-C10-S11-H24 -66°; C6 on C7 equatorial; S11 on C10 axial; C14 on C13 axial | 0.000
- 2: F1-C2-C5-C6 -177°; C9-C10-S11-H24 178°; C6 on C7 equatorial; S11 on C10 axial; C14 on C13 axial | 0.018
- 3: F1-C2-C5-C6 63°; C9-C10-S11-H24 44°; C6 on C7 equatorial; S11 on C10 axial; C14 on C13 axial | 0.058
- 4: F1-C2-C5-C6 -61°; C9-C10-S11-H24 -64° | 0.095
- 5: F1-C2-C5-C6 -61°; C9-C10-S11-H24 175° | 0.098

FC(F)(F)[C@@H]1C[C@H]2CC[C@H](S)C[C@@H]2C1

- 1: F1-C2-C5-C6 -64°; C9-C10-S11-H24 -63°; C6 on C7 equatorial; S11 on C10 equatorial; C14 on C13 equatorial | 0.000
- 2: F1-C2-C5-C6 -64°; C9-C10-S11-H24 58°; C6 on C7 equatorial; S11 on C10 equatorial; C14 on C13 equatorial | 0.011
- 3: F1-C2-C5-C6 56°; C9-C10-S11-H24 176° | 0.312

C=CO[C@@H](/C=C/NC(C)=O)c1ccco1

- 1: C1-C2-O3-C4 0°; C2-O3-C4-C5 162°; O3-C4-C5-C6 -120°; C5-C6-N7-C8 179°; C6-N7-C8-C9 -180° | 0.000
- 2: C1-C2-O3-C4 2°; C2-O3-C4-C5 161°; O3-C4-C5-C6 131°; C5-C6-N7-C8 179°; C6-N7-C8-C9 -177° | 0.020
- 3: C1-C2-O3-C4 -9°; C2-O3-C4-C5 82°; O3-C4-C5-C6 9°; C5-C6-N7-C8 174°; C6-N7-C8-C9 1° | 0.031
- 4: C1-C2-O3-C4 -174°; C2-O3-C4-C5 174°; O3-C4-C5-C6 -117°; C5-C6-N7-C8 179°; C6-N7-C8-C9 178° | 0.035
- 5: C1-C2-O3-C4 -7°; C2-O3-C4-C5 83°; O3-C4-C5-C6 6°; C5-C6-N7-C8 177°; C6-N7-C8-C9 -178° | 0.054